**Reaction energies (calculated, gas phase, 298.15 K, from a machine-learned potential, ±0.6 kcal/mol)**

reaction: ΔH (kcal/mol); Gibbs energy of reaction (kcal/mol)
CCCOCC(C)C + chlorine (ClCl) -> CCCOCC(C)(C)Cl + hydrogen chloride (Cl): -33.5; -32.5
CCCOCC(C)C + methane (C) -> ethane (CC) + CCOCC(C)C: 2.7; 1.7
CCCOCC(C)C + chlorine (ClCl) -> CCCOC(Cl)C(C)C + hydrogen chloride (Cl): -34.9; -34.0
CCCOCC(C)C + methane (C) -> isobutane (CC(C)C) + CCCOC: 5.8; 4.5
C#CC(C)(C)CC=C + water (O) -> C#CC(C)(C)CCCO: -8.0; 4.2
C#CC(C)(C)CC=C + bromine (BrBr) -> C#CC(C)(C)CC(Br)CBr: -26.7; -14.9
C#CC(C)(C)CC=C + methane (C) -> acetylene (C#C) + C=CCC(C)(C)C: 6.8; 6.9
C#CC(C)(C)CC=C + chlorine (ClCl) -> C#CC(C)(C)C(Cl)C=C + hydrogen chloride (Cl): -28.9; -28.2
C=CN(C)CC1CC1 + methane (C) -> C=CN(C)C + methylcyclopropane (CC1CC1): 4.6; 2.5
C=CN(C)CC1CC1 + hydrogen ([H][H]) -> C=CN(C)CCCC: -35.8; -28.2
C=CN(C)CC1CC1 + hydrogen bromide (Br) -> CN(CCBr)CC1CC1: -10.5; -0.1
C=CN(C)CC1CC1 + chlorine (ClCl) -> C=CN(C)CC1CC1Cl + hydrogen chloride (Cl): -28.3; -27.7
CCC1C2CC12 + methane (C) -> ethane (CC) + CC1C2CC12: 2.5; 1.8
CCC1C2CC12 + chlorine (ClCl) -> CCC1C2CC12Cl + hydrogen chloride (Cl): -27.4; -26.8
CCC1C2CC12 + hydrogen ([H][H]) -> CCCC1CC1: -45.6; -37.6
CCC1C2CC12 + hydrogen ([H][H]) -> CCC1CC1C: -47.5; -39.4
CC(=O)CCCCF + chlorine (ClCl) -> CC(=O)CC(Cl)CCF + hydrogen chloride (Cl): -31.1; -29.8
CC(=O)CCCCF + methane (C) -> 2-butanone (CCC(C)=O) + CCCF: 2.9; 0.4
CC(=O)CCCCF + chlorine (ClCl) -> CC(=O)CCCC(F)Cl + hydrogen chloride (Cl): -31.6; -30.0
CC(=O)CCCCF + methane (C) -> CCCC(C)=O + CCF: 2.9; 0.9
NCc1cc(N)ncn1 + nitric acid (O[N+](=O)[O-]) -> NCc1cc(N)nc([N+](=O)[O-])n1 + water (O): -27.1; -26.1
NCc1cc(N)ncn1 + chlorine (ClCl) -> Nc1cc(C(N)Cl)ncn1 + hydrogen chloride (Cl): -34.1; -33.3
NCc1cc(N)ncn1 + nitric acid (O[N+](=O)[O-]) -> NCc1ncnc(N)c1[N+](=O)[O-] + water (O): -26.7; -24.7
SC1CCC2CCCC12 + chlorine (ClCl) -> SC1(Cl)CCC2CCCC21 + hydrogen chloride (Cl): -29.8; -28.9
SC1CCC2CCCC12 + chlorine (ClCl) -> SC1CCC2(Cl)CCCC12 + hydrogen chloride (Cl): -33.0; -32.3
N#Cc1cc(S)no1 + nitric acid (O[N+](=O)[O-]) -> N#Cc1onc(S)c1[N+](=O)[O-] + water (O): -19.4; -17.9
N#Cc1cc(S)no1 + methane (C) -> hydrogen cyanide (C#N) + Cc1cc(S)no1: -0.8; -1.6
N#Cc1cc(S)no1 + chlorine (ClCl) -> N#Cc1onc(S)c1Cl + hydrogen chloride (Cl): -23.6; -23.2
N#Cc1cc(S)no1 + water (O) -> NC(=O)c1cc(S)no1: -24.0; -13.0
CC([SiH3])=NO + methane (C) -> ethane (CC) + ON=C[SiH3]: 7.0; 6.3
CC([SiH3])=NO + chlorine (ClCl) -> ON=C([SiH3])CCl + hydrogen chloride (Cl): -26.5; -26.0
CC([SiH3])=NO + hydrogen ([H][H]) -> CC([SiH3])NO: -10.9; -2.3
NC1CCCCC1Cl + chlorine (ClCl) -> NC1CCC(Cl)CC1Cl + hydrogen chloride (Cl): -31.1; -30.5
NC1CCCCC1Cl -> NC1=CCCCC1 + hydrogen chloride (Cl): 12.8; 1.5
NC1CCCCC1Cl -> NC1C=CCCC1 + hydrogen chloride (Cl): 18.2; 7.0
NC1CCCCC1Cl + water (O) -> NC1CCCCC1O + hydrogen chloride (Cl): 4.2; 4.9
2-phosphonofuran (O=P(O)(O)c1ccco1) + nitric acid (O[N+](=O)[O-]) -> O=[N+]([O-])c1ccc(P(=O)(O)O)o1 + water (O): -23.3; -22.3
2-phosphonofuran (O=P(O)(O)c1ccco1) + chlorine (ClCl) -> O=P(O)(O)c1occc1Cl + hydrogen chloride (Cl): -24.1; -23.9
2-phosphonofuran (O=P(O)(O)c1ccco1) + chlorine (ClCl) -> O=P(O)(O)c1ccc(Cl)o1 + hydrogen chloride (Cl): -26.3; -25.7
2-phosphonofuran (O=P(O)(O)c1ccco1) + nitric acid (O[N+](=O)[O-]) -> O=[N+]([O-])c1ccoc1P(=O)(O)O + water (O): -25.9; -23.5
CN(C)c1csc(O)n1 + chlorine (ClCl) -> CN(C)c1nc(O)sc1Cl + hydrogen chloride (Cl): -21.5; -21.2
CN(C)c1csc(O)n1 + chlorine (ClCl) -> CN(CCl)c1csc(O)n1 + hydrogen chloride (Cl): -33.5; -32.8
CN(C)c1csc(O)n1 + nitric acid (O[N+](=O)[O-]) -> CN(C)c1nc(O)sc1[N+](=O)[O-] + water (O): -25.7; -24.3